**Calculated geometry (isolated molecules, Å, at the energy minimum)**

46
C18H22N2O3S
H -4.569 1.597 1.948
H -0.618 -0.777 -1.141
H 3.739 1.894 -1.299
S -1.408 -2.935 1.562
C 1.766 -1.926 -1.899
H 3.142 -0.408 -1.259
C 3.689 2.280 0.752
H 2.166 -1.055 0.039
C 1.121 2.476 -1.917
C -2.359 -1.448 1.649
H 0.104 2.850 -1.818
C -0.413 -2.872 3.016
C -3.922 0.732 1.853
C -0.224 0.127 -0.671
H 3.097 2.387 1.652
N -4.463 -0.443 2.151
C 0.077 0.727 -3.497
C -0.374 -0.052 0.814
H -4.119 -2.480 2.311
H -0.921 0.924 -0.955
H -1.160 2.347 1.367
C -0.839 0.443 -4.229
H 0.208 -3.765 2.987
C -3.683 -1.524 2.062
C 1.187 0.436 -1.152
N -2.118 2.180 1.103
O -2.309 -4.041 1.673
H 1.689 -1.623 -2.944
H 2.529 -2.699 -1.833
C -2.599 0.913 1.433
O 0.527 0.016 1.624
C 2.134 -0.745 -1.006
C -1.797 -0.222 1.299
C 1.645 1.839 -0.606
C 1.147 1.080 -2.581
H 4.759 2.395 0.840
H 0.196 -1.972 2.982
H -1.065 -2.886 3.885
H -2.711 2.932 1.413
H 0.821 -2.377 -1.603
C 3.114 2.003 -0.418
H 1.741 3.244 -2.375
H -1.637 0.188 -4.882
O -0.536 -2.819 0.426
H 1.136 2.148 0.306
H 2.112 0.910 -3.063

Structure: C#C[C@H]1C[C@H](C=C)[C@@]1(CC)CC(=O)c1c(N)cncc1S(C)(=O)=O

46
C18H22N2O3S
H 0.358 1.495 0.988
N 0.797 -3.307 -0.253
H -0.602 -1.238 -3.014
O -1.636 -2.163 -0.923
C -0.421 -1.611 1.005
C 0.057 2.266 -1.512
C -1.220 0.174 -0.724
C 0.556 -2.614 0.913
H 0.179 -0.836 4.270
C 3.115 -0.125 0.992
H 1.880 0.414 -2.289
C 0.969 -0.122 -2.007
C 1.299 2.564 -0.648
H -0.765 3.636 -4.600
H 1.311 3.497 -0.090
C -2.408 -0.228 4.237
H 2.218 2.475 -1.226
C 1.016 1.271 0.147
C 0.276 -1.313 3.305
N 1.250 -2.222 3.195
S -1.939 0.097 2.566
H 1.377 -4.121 -0.152
C -1.184 -1.258 -0.247
H -0.160 0.254 -3.833
C 0.232 -0.585 -3.261
H 1.311 -0.997 -1.447
H -1.687 0.810 0.025
C 1.361 -2.854 2.040
O -1.490 1.459 2.494
H 0.974 2.339 -3.509
H -2.599 -1.289 4.359
C 0.154 0.762 -1.066
H -3.326 0.342 4.363
H -1.728 3.694 -3.023
H 3.958 -0.669 1.341
C -0.847 3.363 -3.558
H -0.829 2.701 -1.045
H -1.648 0.133 4.922
C 2.152 0.496 0.612
C -0.576 -0.998 2.257
O -3.021 -0.335 1.729
H -1.855 0.185 -1.611
H -0.007 -3.441 -0.843
C 0.099 2.648 -2.947
H 0.910 -1.143 -3.905
H 2.139 -3.607 1.974

Structure: C#C[C@H]1C[C@@H](C=C)[C@]1(CC)CC(=O)c1c(N)cncc1S(C)(=O)=O

31
C15H15N
H -3.301 -3.324 -0.418
H 1.478 -1.119 0.649
C 1.102 -0.137 0.391
C 0.697 3.279 1.912
H -0.393 1.594 -2.075
H -2.166 -1.315 -1.289
H -0.085 -0.610 -2.773
H -2.011 -5.398 -0.005
C -2.239 -3.352 -0.623
C 0.538 0.089 -0.864
H 0.416 -5.448 -0.486
C 0.857 4.686 1.392
C -0.153 -4.546 -0.661
H 1.170 3.051 2.856
H 1.600 0.753 2.282
C -0.233 -2.240 -1.395
C 1.165 0.901 1.303
C -1.515 -4.519 -0.391
H 1.456 -1.259 -2.246
C -0.457 4.251 1.952
H 0.922 4.782 0.319
C 0.058 1.369 -1.114
H 1.543 -3.439 -1.375
C 0.452 -0.998 -1.906
H -1.252 4.064 1.246
C 0.654 2.154 0.952
N 0.105 2.381 -0.244
H 1.467 5.361 1.972
C 0.482 -3.412 -1.161
C -1.602 -2.223 -1.118
H -0.755 4.624 2.920

Structure: c1ccc(Cc2ccc(C3CC3)nc2)cc1

25
C9H8F2N4O2
C 0.295 -0.839 -1.098
H 2.372 -0.589 -1.514
N -1.139 -2.451 -1.267
O -1.155 2.241 -1.269
C 2.683 -0.515 1.952
H 2.409 1.700 -0.340
H -0.455 0.232 1.795
H -1.654 1.064 0.804
H 3.074 -1.084 2.758
C 1.487 0.017 -1.332
N -0.030 -1.993 -1.751
F -3.607 -0.862 0.283
C 1.712 0.902 -0.089
N -1.540 -1.593 -0.293
C -0.683 0.575 0.785
F -2.462 -1.972 1.739
C 2.256 0.130 1.028
H 0.613 2.263 1.183
H -3.155 -2.801 0.049
N -0.070 2.456 -0.760
C 0.398 1.568 0.375
C -2.731 -1.875 0.422
C -0.661 -0.569 -0.162
H 1.339 0.654 -2.206
O 0.705 3.340 -1.092

Structure: C#C[C@H]1Cc2nnn(C(F)F)c2C[C@@H]1[N+](=O)[O-]